Conformers, calculated (gas phase, atoms numbered as in the SMILES, hydrogens last, machine-learned potential, ±0.4 kJ/mol)

C=CO[C@@H](/C=C\C(C)C)CC#N

| conformer | shape | energy above the lowest (kJ/mol) |
| --- | --- | --- |
| 1 | C1-C2-O3-C4 172°; C2-O3-C4-C5 68°; O3-C4-C5-C6 -136°; C5-C6-C7-C8 118°; O3-C4-C10-C11 174° | 0.0 |
| 2 | C1-C2-O3-C4 0°; C2-O3-C4-C5 74°; O3-C4-C5-C6 -145°; C5-C6-C7-C8 122°; O3-C4-C10-C11 -66° | 1.0 |
| 3 | C1-C2-O3-C4 -5°; C2-O3-C4-C5 75°; O3-C4-C5-C6 41°; C5-C6-C7-C8 127°; O3-C4-C10-C11 62° | 4.6 |
| 4 | C1-C2-O3-C4 -1°; C2-O3-C4-C5 160°; O3-C4-C5-C6 -141°; C5-C6-C7-C8 122°; O3-C4-C10-C11 -65° | 4.8 |
| 5 | C1-C2-O3-C4 174°; C2-O3-C4-C5 70°; O3-C4-C5-C6 -127°; C5-C6-C7-C8 121°; O3-C4-C10-C11 63° | 6.4 |

C=CO[C@@H](/C=C/C(C)C)COC

| conformer | shape | energy above the lowest (kJ/mol) |
| --- | --- | --- |
| 1 | C1-C2-O3-C4 -8°; C2-O3-C4-C5 82°; O3-C4-C5-C6 7°; C5-C6-C7-C8 121°; O3-C4-C10-O11 73° | 0.0 |
| 2 | C1-C2-O3-C4 -1°; C2-O3-C4-C5 77°; O3-C4-C5-C6 -135°; C5-C6-C7-C8 124°; O3-C4-C10-O11 67° | 2.3 |
| 3 | C1-C2-O3-C4 -1°; C2-O3-C4-C5 79°; O3-C4-C5-C6 -129°; C5-C6-C7-C8 115°; O3-C4-C10-O11 -174° | 2.5 |
| 4 | C1-C2-O3-C4 -8°; C2-O3-C4-C5 81°; O3-C4-C5-C6 11°; C5-C6-C7-C8 3°; O3-C4-C10-O11 66° | 4.3 |
| 5 | C1-C2-O3-C4 0°; C2-O3-C4-C5 77°; O3-C4-C5-C6 -133°; C5-C6-C7-C8 5°; O3-C4-C10-O11 174° | 4.5 |

C=CO[C@@H](/C=C\C(C)C)COC

| conformer | shape | energy above the lowest (kJ/mol) |
| --- | --- | --- |
| 1 | C1-C2-O3-C4 -3°; C2-O3-C4-C5 76°; O3-C4-C5-C6 -156°; C5-C6-C7-C8 117°; O3-C4-C10-O11 68° | 0.0 |
| 2 | C1-C2-O3-C4 -1°; C2-O3-C4-C5 77°; O3-C4-C5-C6 -141°; C5-C6-C7-C8 127°; O3-C4-C10-O11 68° | 1.5 |
| 3 | C1-C2-O3-C4 -4°; C2-O3-C4-C5 73°; O3-C4-C5-C6 43°; C5-C6-C7-C8 126°; O3-C4-C10-O11 69° | 5.3 |
| 4 | C1-C2-O3-C4 163°; C2-O3-C4-C5 161°; O3-C4-C5-C6 -147°; C5-C6-C7-C8 122°; O3-C4-C10-O11 172° | 5.5 |
| 5 | C1-C2-O3-C4 0°; C2-O3-C4-C5 156°; O3-C4-C5-C6 -79°; C5-C6-C7-C8 117°; O3-C4-C10-O11 -69° | 8.6 |

C=CO[C@@H](/C=C/C(C)C)P(C)C

| conformer | shape | energy above the lowest (kJ/mol) |
| --- | --- | --- |
| 1 | C1-C2-O3-C4 -7°; C2-O3-C4-C5 81°; O3-C4-C5-C6 12°; C5-C6-C7-C8 3°; O3-C4-P10-C11 53° | 0.0 |
| 2 | C1-C2-O3-C4 -7°; C2-O3-C4-C5 82°; O3-C4-C5-C6 9°; C5-C6-C7-C8 121°; O3-C4-P10-C11 52° | 0.0 |
| 3 | C1-C2-O3-C4 -177°; C2-O3-C4-C5 76°; O3-C4-C5-C6 11°; C5-C6-C7-C8 -118°; O3-C4-P10-C11 51° | 2.2 |
| 4 | C1-C2-O3-C4 -177°; C2-O3-C4-C5 76°; O3-C4-C5-C6 11°; C5-C6-C7-C8 3°; O3-C4-P10-C11 51° | 3.1 |
| 5 | C1-C2-O3-C4 0°; C2-O3-C4-C5 77°; O3-C4-C5-C6 -136°; C5-C6-C7-C8 3°; O3-C4-P10-C11 168° | 3.5 |

C=CO[C@@H](/C=C\C(C)C)P(C)C

| conformer | shape | energy above the lowest (kJ/mol) |
| --- | --- | --- |
| 1 | C1-C2-O3-C4 -3°; C2-O3-C4-C5 76°; O3-C4-C5-C6 -158°; C5-C6-C7-C8 126°; O3-C4-P10-C11 -54° | 0.0 |
| 2 | C1-C2-O3-C4 -7°; C2-O3-C4-C5 78°; O3-C4-C5-C6 24°; C5-C6-C7-C8 128°; O3-C4-P10-C11 -50° | 4.3 |
| 3 | C1-C2-O3-C4 -3°; C2-O3-C4-C5 73°; O3-C4-C5-C6 45°; C5-C6-C7-C8 129°; O3-C4-P10-C11 71° | 5.2 |
| 4 | C1-C2-O3-C4 -180°; C2-O3-C4-C5 70°; O3-C4-C5-C6 -153°; C5-C6-C7-C8 -109°; O3-C4-P10-C11 -55° | 6.6 |
| 5 | C1-C2-O3-C4 3°; C2-O3-C4-C5 154°; O3-C4-C5-C6 -139°; C5-C6-C7-C8 107°; O3-C4-P10-C11 -177° | 8.7 |

C=CO[C@@H](/C=C/C(C)C)SC

| conformer | shape | energy above the lowest (kJ/mol) |
| --- | --- | --- |
| 1 | C1-C2-O3-C4 -9°; C2-O3-C4-C5 83°; O3-C4-C5-C6 11°; C5-C6-C7-C8 1°; O3-C4-S10-C11 68° | 0.0 |
| 2 | C1-C2-O3-C4 171°; C2-O3-C4-C5 167°; O3-C4-C5-C6 146°; C5-C6-C7-C8 119°; O3-C4-S10-C11 -56° | 0.5 |
| 3 | C1-C2-O3-C4 -4°; C2-O3-C4-C5 81°; O3-C4-C5-C6 -132°; C5-C6-C7-C8 3°; O3-C4-S10-C11 60° | 1.0 |
| 4 | C1-C2-O3-C4 170°; C2-O3-C4-C5 168°; O3-C4-C5-C6 147°; C5-C6-C7-C8 123°; O3-C4-S10-C11 -55° | 1.5 |
| 5 | C1-C2-O3-C4 166°; C2-O3-C4-C5 -62°; O3-C4-C5-C6 -117°; C5-C6-C7-C8 118°; O3-C4-S10-C11 54° | 2.4 |